A distorted molecule: computed forces (eV/Å, ±0.009) and positions (Å); atoms in the order of the SMILES, hydrogens last

## C=C(C)CC(=O)OC(=O)CC(N)=O

Energy above the relaxed shape: 4.148 eV

atom Fx Fy Fz x y z
C1 6.279 -4.254 -0.296 1.641 0.658 0.820
C2 -7.452 -1.612 4.962 0.788 1.557 0.655
C3 4.788 6.609 1.405 0.686 2.635 -0.177
C4 2.009 -4.653 -6.112 -0.559 1.359 1.704
C5 -2.159 3.600 4.039 -1.798 1.031 0.824
O6 3.957 -3.236 -2.844 -2.889 1.610 1.159
O7 -1.414 1.359 -0.956 -1.518 0.290 -0.302
C8 -0.743 -1.608 2.608 -0.990 -0.934 -0.257
O9 0.437 0.718 -1.748 -0.994 -1.537 0.818
C10 4.798 2.542 4.139 -0.650 -1.466 -1.638
C11 -2.817 2.210 0.752 0.480 -2.526 -1.616
N12 7.087 -5.216 -8.776 0.501 -3.268 -0.505
O13 2.000 -1.007 -1.700 1.128 -2.601 -2.602
H14 0.096 -1.044 0.147 2.532 0.941 0.227
H15 -0.756 2.269 -0.705 1.747 -0.336 1.404
H16 -3.297 -0.056 -2.479 -0.127 2.788 -0.729
H17 -0.123 -1.636 -1.242 0.645 3.592 0.546
H18 -0.959 -0.777 -0.006 1.636 2.916 -0.713
H19 -1.006 4.328 2.785 -0.644 2.201 2.186
H20 -0.032 -0.075 0.368 -0.313 0.494 2.296
H21 -5.208 -2.698 -2.237 -1.479 -1.858 -1.927
H22 0.605 0.176 -0.993 -0.448 -0.575 -2.182
H23 -4.268 2.853 8.364 0.124 -3.002 0.232
H24 -1.818 1.208 0.525 1.326 -3.939 -0.527

Bond to hydrogen, length, relaxed length, force on H away from its neighbour:
C1–H14 1.107 1.082 -0.268
C1–H15 1.158 1.081 -2.373
C3–H16 0.995 1.093 4.063
C3–H17 1.200 1.092 -2.049
C3–H18 1.126 1.087 -1.000
C4–H19 0.974 1.090 5.208
C4–H20 1.077 1.089 0.255
C10–H21 0.961 1.094 6.263
C10–H22 1.063 1.086 0.770
N12–H23 0.870 1.006 9.813
N12–H24 1.064 1.003 -2.183